# Calculated effects of one substituent (isolated molecules, 298.15 K, ±2 kJ/mol)

## Bond dissociation enthalpy

substituent: molecule; product; bond dissociation enthalpy (kJ/mol)
hydroxymethyl: O=C(O)CCCCCO; O=C(O)[CH]CCCCO + [H]; 385.9
acetamido: CC(=O)NCCCCC(=O)O; CC(=O)NCCC[CH]C(=O)O + [H]; 392.4
aminomethyl: NCCCCCC(=O)O; NCCCC[CH]C(=O)O + [H]; 393.4
methoxy: COCCCCC(=O)O; COCCC[CH]C(=O)O + [H]; 393.4
vinyl: C=CCCCCC(=O)O; C=CCCC[CH]C(=O)O + [H]; 393.5
amino: NCCCCC(=O)O; NCCC[CH]C(=O)O + [H]; 395.1
methyl: CCCCCC(=O)O; CCCC[CH]C(=O)O + [H]; 395.1
peroxycarboxy: O=C(O)CCCCC(=O)OO; O=C(O)[CH]CCCC(=O)OO + [H]; 396.0

dimethylamino: CN(C)CC(O)CC=O; [CH2]C(O)CN(C)C + [CH]=O; 353.7
fluoro: O=CCC(O)CF; [CH]=O + [CH2]C(O)CF; 355.7
ethynyl: C#CCC(O)CC=O; C#CCC([CH2])O + [CH]=O; 359.7
methylsulfonyl: CS(=O)(=O)CC(O)CC=O; [CH2]C(O)CS(C)(=O)=O + [CH]=O; 359.8
benzyl: O=CCC(O)CCc1ccccc1; [CH]=O + [CH2]C(O)CCc1ccccc1; 360.6
H: CC(O)CC=O; [CH2]C(C)O + [CH]=O; 360.7
acetamido: CC(=O)NCC(O)CC=O; [CH2]C(O)CNC(C)=O + [CH]=O; 362.1

## Condensation of the acid with methylamine with CN

substituent: molecule; product; reaction enthalpy (kJ/mol)
dihydroxyboryl: C=CCC(CB(O)O)C(=O)O; C=CCC(CB(O)O)C(=O)NC + O; -36.9
formyl: C=CCC(CC=O)C(=O)O; C=CCC(CC=O)C(=O)NC + O; -36.4
silyl: C=CCC(C[SiH3])C(=O)O; C=CCC(C[SiH3])C(=O)NC + O; -32.1
isopropenyl: C=CCC(CC(=C)C)C(=O)O; C=CCC(CC(=C)C)C(=O)NC + O; -31.1
benzyl: C=CCC(CCc1ccccc1)C(=O)O; C=CCC(CCc1ccccc1)C(=O)NC + O; -30.1
H: C=CCC(C)C(=O)O; C=CCC(C)C(=O)NC + O; -28.5